**Geometry, computed (isolated molecules, Å, at the energy minimum)**

**COC(=O)[C@@H]1CC[C@@H](CF)C1, C8H13FO2**

24
C8H13FO2
C 2.309 -0.704 -2.066
C 0.479 1.230 0.639
H 2.638 0.029 -2.803
F 3.421 -1.042 -1.298
C 1.608 1.088 -0.386
C -3.629 0.144 1.545
H -0.324 1.840 0.222
H 1.726 1.980 -1.001
H 0.370 0.097 -1.842
C 1.215 -0.149 -1.190
O -2.213 0.073 1.738
H 1.985 -1.609 -2.579
H -4.012 -0.813 1.199
H 2.557 0.896 0.116
C -0.036 -0.224 0.890
O -2.040 -0.501 -0.423
H 1.598 -1.545 0.392
H 0.800 1.706 1.563
H 0.113 -1.914 -0.497
H -4.044 0.396 2.514
H -3.872 0.908 0.812
C 0.731 -1.109 -0.104
C -1.518 -0.259 0.637
H 0.138 -0.520 1.921

Rotational constants (GHz): 2.969, 0.524, 0.494

**COC(=O)[C@@H]1CC[C@H](CF)C1, C8H13FO2**

24
C8H13FO2
H 0.908 1.800 -1.093
F -2.378 0.862 2.683
H 3.365 -2.093 -0.111
H 3.572 -0.470 0.563
H 0.104 -0.478 -2.215
C -0.073 1.335 -1.002
C 3.451 -1.038 -0.355
H 0.018 1.318 1.154
C 1.136 -0.747 -0.391
H -2.762 0.865 0.097
C -0.718 1.512 0.370
H -2.100 -0.757 -1.390
H -0.716 1.751 -1.779
C -0.030 -0.194 -1.172
C -1.812 0.434 0.418
C -2.002 -0.144 1.797
H -2.789 -0.899 1.811
O 2.288 -0.594 -1.063
H -1.111 2.512 0.532
O 1.075 -1.238 0.710
H -1.071 -0.580 2.160
H 4.284 -0.865 -1.026
C -1.370 -0.659 -0.589
H -1.270 -1.633 -0.110

Rotational constants (GHz): 2.084, 0.635, 0.580

**C=Cc1nnc2c(n1)[C@@H](/N=N/C1CC1)C[C@@H](SC)[C@@H]2[Si](C)(C)C, C16H25N5SSi**

48
C16H25N5SSi
H -1.507 1.947 -3.896
S -2.577 2.076 -1.742
H -3.259 2.181 -3.995
H -1.244 -4.880 -0.258
C 2.169 2.372 0.169
C 0.242 4.379 1.484
H 2.374 1.941 1.149
H 0.399 3.354 -2.392
H -2.617 0.574 -3.641
H 2.274 1.579 -0.576
C -0.267 0.734 1.247
H 0.990 5.172 1.429
N -0.088 -3.284 -1.082
C -1.529 -0.366 -0.981
C -1.189 1.115 -1.084
H 0.326 3.884 2.450
H -2.380 -0.505 -0.312
N 0.651 -1.387 1.768
H -0.744 4.844 1.425
H 0.608 -6.553 -0.657
H 1.081 4.784 -1.624
N 0.528 0.362 3.373
H 0.517 -1.061 -1.131
C 1.917 -1.343 5.180
H -0.362 1.227 -1.794
H 1.840 -2.706 3.569
C -0.332 -1.141 -0.444
C 1.593 -1.721 3.942
C -0.811 1.739 0.274
C -0.415 -5.424 -2.277
C -0.475 -4.655 -0.984
H -1.706 2.174 0.733
H 1.610 -5.223 -1.412
H 1.667 -0.357 5.542
H 2.940 3.116 -0.036
H -1.165 -6.185 -2.424
H 2.437 -2.020 5.842
H -0.670 4.532 -1.634
C 0.046 -0.591 0.904
N -0.043 1.166 2.489
C 0.633 -5.642 -1.234
C 0.892 -0.863 2.980
H -1.804 -0.764 -1.958
C 0.293 4.032 -1.543
Si 0.473 3.159 0.099
N -0.713 -2.548 -0.301
C -2.467 1.640 -3.484
H -0.136 -4.862 -3.154

Rotational constants (GHz): 0.241, 0.171, 0.111

**C=Cc1nnc2c(n1)[C@@H](/N=N/C1CC1)C[C@@H](SC)[C@H]2[Si](C)(C)C, C16H25N5SSi**

48
C16H25N5SSi
C -0.362 1.395 -0.654
H -0.063 1.585 3.919
H -1.435 -5.097 1.556
H 0.197 -1.062 -3.018
H -2.183 -2.669 3.285
C -1.129 -3.089 0.830
N -1.291 -1.779 1.075
N -0.635 0.885 1.704
C -0.212 -1.455 -1.009
C 3.000 -0.256 -3.657
S 0.316 1.882 -3.306
H 2.824 0.760 -4.005
H -2.369 -4.460 3.738
H 0.666 1.536 -0.327
C -1.092 0.515 0.358
C -1.101 1.783 3.688
C -0.975 3.136 -3.348
H 4.079 -0.427 -3.642
C -0.833 -0.956 0.151
C -2.146 1.648 4.762
N -0.164 -2.770 -1.222
Si 2.308 -0.558 -1.950
H 2.619 0.572 0.255
H -3.095 1.239 4.452
H -1.006 3.720 -2.432
H -0.837 2.375 -0.659
N -1.536 1.404 2.381
H -1.177 3.646 4.876
C 2.857 -2.245 -1.376
C -1.778 3.003 4.253
N -0.619 -3.602 -0.293
C -2.067 -3.710 3.022
H -0.740 3.797 -4.178
H -1.411 0.588 -2.344
H -2.173 0.669 0.295
C 0.377 -0.566 -2.059
H -2.482 3.499 3.604
C 2.989 0.714 -0.762
H 2.566 -0.944 -4.385
C -1.562 -4.061 1.838
H -1.800 1.349 5.739
C -0.373 0.775 -2.046
H 3.947 -2.292 -1.415
H 2.763 1.733 -1.077
H 2.454 -3.040 -2.003
H 4.076 0.606 -0.734
H -1.945 2.674 -3.529
H 2.551 -2.450 -0.350

Rotational constants (GHz): 0.255, 0.168, 0.122